Geometry (computed, isolated molecules, Å, at the energy minimum)

14
C3H5N3OS2
H -1.74 -2.00 -0.01
N -1.88 -0.06 -1.43
C 1.07 0.97 0.65
O -0.55 -1.48 1.46
C -0.93 -0.26 -0.49
H 0.33 -1.86 1.50
N -0.84 -1.54 0.07
S -0.60 2.03 -1.33
H 0.75 0.89 1.69
N -1.83 1.11 -1.98
H 1.53 1.95 0.52
C -0.09 0.81 -0.27
S 2.34 -0.32 0.47
H 2.44 -0.26 -0.86

Structure: ONc1nnsc1CS

20
C5H11NO3
H 0.39 -1.21 1.94
H 1.89 -1.40 -0.05
C -0.24 0.67 1.47
C 0.54 0.82 0.16
O -1.36 0.38 -1.17
C 2.02 0.47 0.29
H -1.53 -0.48 -3.06
H -1.21 1.16 1.36
H 2.52 0.70 -0.66
H 2.46 1.09 1.06
H 0.46 1.87 -0.15
O 2.24 -0.87 0.67
C -2.06 -0.44 -2.11
H 0.32 1.19 2.26
H -2.17 -1.44 -1.71
H -1.07 -0.84 2.58
O 0.42 -0.94 -1.48
C -0.11 -0.02 -0.91
H -3.03 0.03 -2.24
N -0.49 -0.74 1.76

Structure: COC(=O)[C@@H](CN)CO

24
C6H8N8OS
H -0.74 1.69 2.22
C 1.81 -3.69 -1.34
N 1.50 -4.80 -1.33
O 0.88 2.64 0.35
H -1.99 0.75 -1.25
C 2.21 -0.36 -1.01
C -2.62 0.91 -0.37
C -1.10 1.05 1.42
H -3.59 1.29 -0.70
H -1.26 -0.94 2.29
N 1.48 -1.42 -0.70
N 3.28 -0.66 -1.81
N 2.17 -2.38 -1.35
N 0.06 0.55 0.69
C 0.94 1.44 0.17
H -1.59 2.60 0.20
C -1.90 -0.13 1.93
N -2.04 1.80 0.62
N 1.97 0.92 -0.62
S -2.84 -0.69 0.48
N 3.24 -1.93 -2.02
H 2.61 1.61 -0.97
H 0.07 -0.41 0.37
H -2.57 0.19 2.72

Structure: N#Cn1nnc(NC(=O)N[C@@H]2CSCN2)n1

28
C9H14BrNO2S
C -0.26 0.15 0.63
O 0.89 2.44 -0.60
O -2.04 1.52 -0.03
H -1.99 -1.01 0.27
H 1.64 -0.62 -2.23
C 1.63 -2.08 -0.66
H -0.36 1.10 -3.15
H -1.07 1.68 2.93
H -1.57 -0.88 1.97
H 2.31 -2.64 -1.30
C 0.46 1.56 -1.32
H -0.57 -0.32 -1.41
C 0.24 0.13 -0.83
C -1.16 -1.05 0.97
H -1.33 -3.16 1.22
H 2.38 -0.08 -0.74
C -0.55 -2.45 0.95
C 1.54 -0.64 -1.15
C -1.19 1.37 0.82
H 0.28 2.69 -2.98
H -0.14 2.80 1.96
H 2.03 -2.13 0.35
C -1.08 2.26 2.01
Br 1.24 0.20 1.90
H -1.92 2.95 2.00
H 0.25 -2.54 1.68
N 0.23 1.75 -2.65
S 0.08 -3.01 -0.64

Structure: CC(=O)[C@@]1(Br)CCSCC[C@@H]1C(N)=O

28
C9H14BrNO2S
O -1.15 0.98 -2.17
H -2.01 1.40 1.09
S -0.41 -0.56 3.03
H -1.36 -0.83 0.52
H -3.27 -0.75 -0.61
C -0.24 1.07 2.26
C -0.94 1.22 0.91
H -3.47 0.09 -2.11
H -0.54 2.09 0.40
C 0.62 -1.63 1.96
H 2.18 -1.57 0.52
C 0.55 -0.50 -0.36
H 2.49 -0.50 -2.60
H 0.94 0.10 -3.19
C 1.38 -0.91 0.87
C -1.64 0.32 -1.27
N -2.93 -0.09 -1.28
C 1.79 0.34 -2.56
H -0.69 1.75 2.98
C 1.35 0.56 -1.14
Br 0.27 -2.14 -1.43
H -0.02 -2.40 1.54
H 1.87 -0.02 1.26
H 2.28 1.24 -2.91
O 1.66 1.55 -0.52
H 0.81 1.33 2.18
C -0.86 -0.01 -0.00
H 1.33 -2.12 2.63

Structure: CC(=O)[C@@]1(Br)CCSCC[C@H]1C(N)=O

21
C8H7ClN2O3
H -1.78 -0.69 -0.72
C -0.11 0.27 0.24
H -2.74 1.38 2.18
O 3.48 -2.27 -1.95
C 2.07 -0.55 -0.42
C -2.39 0.89 1.28
O -1.22 3.04 2.24
O 1.70 -3.15 -2.79
H -0.38 -2.24 -2.05
C 0.07 -1.52 -1.38
C 1.44 -1.45 -1.26
C 1.29 0.31 0.34
N -0.35 2.23 1.51
H -0.65 3.76 2.51
C -0.94 1.19 1.04
Cl -3.38 1.52 -0.07
H -2.57 -0.18 1.33
C -0.71 -0.66 -0.62
N 2.27 -2.36 -2.06
H 3.15 -0.53 -0.36
H 1.75 1.02 1.01

Structure: O=[N+]([O-])c1ccc(/C(CCl)=N/O)cc1